## Electron affinities of radicals (computed, isolated molecules, 298.15 K, from a machine-learned potential, ±2 kJ/mol)

radical	anion	electron affinity (kJ/mol)
C1Cc2nsnc2C[N]1	C1Cc2nsnc2C[N-]1	141.4
O=C([CH]O)Nc1cccc(S)c1	O=C([CH-]O)Nc1cccc(S)c1	149.6
O=C(CO)[N]c1cccc(S)c1	O=C(CO)[N-]c1cccc(S)c1	311.1
O=C(CO)Nc1cccc([S])c1	O=C(CO)Nc1cccc([S-])c1	264.7